# Enthalpies of isomers, calculated (gas phase, 298.15 K)

## C11H15F3O5 (±0.013 eV)

| isomer | enthalpy above the lowest of these (eV) |
| --- | --- |
| CO[C@@]1(C(=O)O)[C@H](OC(F)(F)F)CCC[C@H]1C(C)=O | 0.159 |
| CO[C@@]1(C(=O)O)[C@@H](OC(F)(F)F)CCC[C@@H]1C(C)=O | 0.000 |
| CO[C@]1(C(=O)O)[C@@H](C(C)=O)CCC[C@H]1OC(F)(F)F | 0.169 |
| CO[C@@]1(C(=O)O)[C@@H](C(C)=O)CCC[C@H]1OC(F)(F)F | 0.131 |

## C11H11NO (±0.02 eV)

| isomer | enthalpy above the lowest of these (eV) |
| --- | --- |
| N#CC/C=C/c1cccc(CO)c1 | 0.128 |
| N#C/C=C\c1cccc(CCO)c1 | 0.000 |
| COc1cccc(/C=C/CC#N)c1 | 0.392 |
| COC/C=C/c1cccc(C#N)c1 | 0.527 |

## C4H6N2O (±0.007 eV)

| isomer | enthalpy above the lowest of these (eV) |
| --- | --- |
| N#CCC/C=N\O | 0.034 |
| N#CCC/C=N/O | 0.000 |

## C8H15ClO2S (±0.02 eV)

| isomer | enthalpy above the lowest of these (eV) |
| --- | --- |
| CS(=O)(=O)[C@]1(Cl)CC[C@@H](C)CC1 | 0.000 |
| CCO[C@@]1(Cl)CC[C@@H](OC)SC1 | 0.771 |

## C8H12O5S (±0.01 eV)

| isomer | enthalpy above the lowest of these (eV) |
| --- | --- |
| COCCS[C@@]1(O)C[C@]1(C=O)C(=O)O | 0.096 |
| COCCS[C@@]1(O)C[C@@]1(C=O)C(=O)O | 0.000 |

## C8H10N2O2 (±0.01 eV)

| isomer | enthalpy above the lowest of these (eV) |
| --- | --- |
| OCCc1ccnc(/C=N\O)c1 | 0.052 |
| OCCc1ccnc(/C=N/O)c1 | 0.000 |

## C14H18O (±0.011 eV)

| isomer | enthalpy above the lowest of these (eV) |
| --- | --- |
| CC(=O)[C@@H]1CCC[C@H]1Cc1ccccc1 | 0.000 |
| CC(=O)[C@@H]1CCC[C@@H]1Cc1ccccc1 | 0.037 |

## C9H15NS (±0.02 eV)

| isomer | enthalpy above the lowest of these (eV) |
| --- | --- |
| CCc1csc(C(C)(C)C)n1 | 0.000 |
| C1C[C@@H]2CN[C@H]3SCC[C@@]23C1 | 0.325 |
| CC(C)c1csc(C(C)C)n1 | 0.038 |
| CC(C)[C@@]1(C#N)CCCCS1 | 0.312 |
| C1CS[C@@H]2N[C@@H]3CC[C@@H]3[C@@H]2C1 | 1.355 |